# Enthalpies of homolysis of CC(=O)C1CCN(S)CC1, computed (gas phase, 298.15 K, machine-learned potential, ±0.5 kcal/mol)

bond	radicals formed	enthalpy of homolysis (kcal/mol)
N-S	CC(=O)C1CC[N]CC1 + sulfanyl radical, [SH]	63.5
S-H	CC(=O)C1CCN([S])CC1 + hydrogen atom, [H]	70.8
C-C	acetyl radical, C[C]=O + SN1CC[CH]CC1	82.2
C-C	methyl radical, [CH3] + O=[C]C1CCN(S)CC1	84.2
C-H	CC(=O)[C]1CCN(S)CC1 + hydrogen atom, [H]	89.1
C-H	CC(=O)C1C[CH]N(S)CC1 + hydrogen atom, [H]	93.4
C-H	[CH2]C(=O)C1CCN(S)CC1 + hydrogen atom, [H]	96.0
C-H	CC(=O)C1[CH]CN(S)CC1 + hydrogen atom, [H]	100.7